Bonds broken and formed, calculated (isolated molecules, 298.15 K, bond dissociation enthalpies in kcal/mol, machine-learned potential, ±0.5 kcal/mol)

CNc1nnc(NO)s1 + chlorine (ClCl) -> hydrogen chloride (Cl) + ONc1nnc(NCCl)s1; broken H-C in CNc1nnc(NO)s1 92.6, Cl-Cl in chlorine (ClCl) 57.8; formed H-Cl in hydrogen chloride (Cl) 103.0, C-Cl in ONc1nnc(NCCl)s1 77.7; ΔH 150.4 - 180.7 = -30.3 kcal/mol